Calculated weakest bonds of unstable molecules (gas phase, 298.15 K, from a machine-learned potential, ±0.5 kcal/mol)

molecule	weakest bond	bond dissociation enthalpy (kcal/mol)
COOC(=O)CC(N)=O	O-O	38.7
O=[N+]([O-])N1CCOCC1	N-N	47.7
NC(=S)N[N+](=O)[O-]	N-N	37.9
OOCCc1ccc(C(F)(F)F)cc1	O-O	44.6